## Heats of reaction (calculated, gas phase, 298.15 K, machine-learned potential, ±0.6 kcal/mol)

reaction                                                       type                                             reaction enthalpy (kcal/mol)  ΔG (kcal/mol)
N#Cc1cncc(O)c1 + ClCl ⇌ N#Cc1cncc(O)c1Cl + Cl                  chlorination of the aromatic ring                -28.3                         -27.6
N#Cc1cncc(O)c1 + ClCl ⇌ N#Cc1cc(O)cnc1Cl + Cl                  chlorination of the aromatic ring                -28.0                         -27.5
N#Cc1cncc(O)c1 + C ⇌ C#N + Cc1cncc(O)c1                        exchange of groups with methane                  6.8                           5.7
N#Cc1cncc(O)c1 + O ⇌ NC(=O)c1cncc(O)c1                         addition of water to the C≡N bond                -18.9                         -7.7
NCc1cncc(N)c1 + ClCl ⇌ NCc1cnc(Cl)c(N)c1 + Cl                  chlorination of the aromatic ring                -32.7                         -31.9
NCc1cncc(N)c1 + O[N+](=O)[O-] ⇌ NCc1cc(N)cnc1[N+](=O)[O-] + O  nitration of the aromatic ring with nitric acid  -29.4                         -27.6
NCc1cncc(N)c1 + ClCl ⇌ NCc1cc(N)cnc1Cl + Cl                    chlorination of the aromatic ring                -31.1                         -30.2
NCc1cncc(N)c1 + ClCl ⇌ Nc1cncc(C(N)Cl)c1 + Cl                  chlorination of a saturated carbon               -33.7                         -32.6
NCc1cncc(O)c1 + O[N+](=O)[O-] ⇌ NCc1cc(O)cnc1[N+](=O)[O-] + O  nitration of the aromatic ring with nitric acid  -28.4                         -26.6
NCc1cncc(O)c1 + ClCl ⇌ NC(Cl)c1cncc(O)c1 + Cl                  chlorination of a saturated carbon               -33.3                         -32.3
NCc1cncc(O)c1 + ClCl ⇌ NCc1cncc(O)c1Cl + Cl                    chlorination of the aromatic ring                -30.6                         -29.6
NCc1cncc(O)c1 + ClCl ⇌ NCc1cc(O)cnc1Cl + Cl                    chlorination of the aromatic ring                -31.0                         -30.0